# Vibrations, computed (isolated molecules, harmonic)

## CP(C)[C@H](O)[C@@H](OC[C@@H](c1ncno1)[N+](=O)[O-])B(O)OB(O)O, C8H16B2N3O9P

Harmonic vibrations (cm^-1): 12, 28, 38, 40, 44, 46, 53, 67, 76, 92, 101, 109, 129, 151, 171, 176, 185, 206, 214, 221, 240, 246, 270, 295, 314, 325, 369, 388, 410, 437, 457, 491, 502, 540, 580, 585, 639, 643, 662, 662, 665, 694, 702, 714, 723, 734, 752, 815, 834, 868, 880, 894, 899, 917, 923, 926, 970, 970, 1018, 1032, 1037, 1057, 1064, 1073, 1080, 1121, 1126, 1152, 1186, 1193, 1230, 1243, 1259, 1275, 1282, 1315, 1317, 1324, 1332, 1366, 1382, 1393, 1409, 1440, 1450, 1454, 1465, 1468, 1475, 1479, 1483, 1511, 1519, 1628, 1635, 2983, 3024, 3026, 3029, 3034, 3088, 3109, 3116, 3132, 3140, 3146, 3279, 3744, 3799, 3811, 3888
Zero-point energy: 181.2 kcal/mol
Entropy at 298.15 K (vibrations below 60 cm^-1 counted as 60): 712.9 J/(mol K)
Rotational constants (GHz): 0.422, 0.117, 0.110

## CP(C)[C@H](O)[C@]1(B(O)O)C[C@@H](OC(F)(F)F)Cc2nncnc21, C11H16BF3N3O4P

Harmonic vibrations (cm^-1): 22, 38, 47, 55, 58, 60, 71, 89, 125, 139, 152, 175, 184, 194, 218, 238, 244, 256, 276, 277, 302, 312, 332, 348, 366, 396, 403, 430, 437, 456, 472, 502, 531, 569, 588, 610, 632, 647, 671, 685, 691, 694, 729, 744, 764, 805, 820, 834, 848, 880, 888, 892, 914, 928, 964, 970, 982, 990, 1028, 1036, 1064, 1080, 1091, 1112, 1128, 1142, 1160, 1187, 1199, 1205, 1219, 1259, 1274, 1301, 1313, 1320, 1322, 1329, 1336, 1343, 1365, 1388, 1393, 1400, 1444, 1452, 1456, 1466, 1468, 1476, 1481, 1484, 1502, 1562, 1583, 3031, 3033, 3042, 3045, 3067, 3073, 3097, 3118, 3118, 3121, 3132, 3146, 3204, 3696, 3782, 3852
Zero-point energy: 182.8 kcal/mol
Entropy at 298.15 K (vibrations below 60 cm^-1 counted as 60): 663.0 J/(mol K)
Rotational constants (GHz): 0.294, 0.193, 0.176